Electron affinities of radicals, calculated (isolated molecules, 298.15 K, ±0.02 eV)

radical: anion | electron affinity (eV)
C=CC([SiH3])OC=C[CH]C#N: C=CC([SiH3])OC=C[CH-]C#N | 1.686